Conformers, computed (gas phase, atoms numbered as in the SMILES, hydrogens last, from a machine-learned potential, ±0.1 kcal/mol):

CC[C@H](C)B(O)O

conformer: shape | energy above the lowest (kcal/mol)
1: C1-C2-C3-C4 -176°; C2-C3-B5-O6 43°; C3-B5-O6-H17 177°; C3-B5-O7-H18 3° | 0.00
2: C1-C2-C3-C4 -175°; C2-C3-B5-O6 -147°; C3-B5-O6-H17 -176°; C3-B5-O7-H18 177° | 2.78
3: C1-C2-C3-C4 65°; C2-C3-B5-O6 138°; C3-B5-O6-H17 178°; C3-B5-O7-H18 -178° | 3.22

18
CC[C@H](C)B(O)O conformer 1, 0.00 kcal/mol
C -1.727 -0.831 -0.965
C -0.237 -0.553 -1.106
C 0.265 0.520 -0.138
C 1.747 0.824 -0.400
B 0.086 0.091 1.371
O 0.404 -1.184 1.733
O -0.330 0.938 2.365
H -2.311 0.073 -1.145
H -2.060 -1.589 -1.672
H -1.964 -1.189 0.038
H 0.325 -1.473 -0.931
H -0.017 -0.239 -2.130
H -0.307 1.437 -0.323
H 2.125 1.615 0.249
H 1.899 1.138 -1.433
H 2.353 -0.066 -0.229
H 0.296 -1.322 2.676
H -0.546 1.811 2.039

18
CC[C@H](C)B(O)O conformer 2, 2.78 kcal/mol
C 1.302 -1.452 -0.961
C 0.792 -0.952 0.383
C 0.269 0.483 0.327
C -0.116 0.971 1.732
B -0.977 0.660 -0.620
O -1.121 1.847 -1.287
O -1.892 -0.356 -0.693
H 0.498 -1.479 -1.698
H 1.711 -2.458 -0.883
H 2.087 -0.800 -1.345
H 1.597 -1.005 1.121
H -0.004 -1.609 0.742
H 1.069 1.131 -0.044
H -0.446 2.010 1.722
H 0.734 0.895 2.411
H -0.924 0.364 2.144
H -1.923 1.930 -1.804
H -2.656 -0.180 -1.244

18
CC[C@H](C)B(O)O conformer 3, 3.22 kcal/mol
C 1.768 -0.456 0.607
C 0.755 -1.099 -0.333
C -0.436 -0.188 -0.668
C -0.015 1.051 -1.457
B -1.290 0.149 0.614
O -1.748 1.426 0.793
O -1.556 -0.869 1.492
H 1.296 -0.155 1.544
H 2.569 -1.152 0.853
H 2.224 0.428 0.163
H 1.257 -1.383 -1.261
H 0.383 -2.018 0.120
H -1.106 -0.778 -1.308
H -0.882 1.622 -1.786
H 0.563 0.770 -2.339
H 0.598 1.721 -0.855
H -2.283 1.562 1.576
H -2.097 -0.629 2.245

C#CC[C@H](C=C)O/C=C/Br

1: C2-C3-C4-C5 -62°; C3-C4-C5-C6 -114°; C3-C4-O7-C8 -157°; C4-O7-C8-C9 -8° | 0.00
2: C2-C3-C4-C5 -70°; C3-C4-C5-C6 -124°; C3-C4-O7-C8 -80°; C4-O7-C8-C9 1° | 0.41
3: C2-C3-C4-C5 -171°; C3-C4-C5-C6 -112°; C3-C4-O7-C8 -157°; C4-O7-C8-C9 -9° | 0.53
4: C2-C3-C4-C5 56°; C3-C4-C5-C6 107°; C3-C4-O7-C8 -163°; C4-O7-C8-C9 -1° | 0.74
5: C2-C3-C4-C5 61°; C3-C4-C5-C6 -113°; C3-C4-O7-C8 -156°; C4-O7-C8-C9 -8° | 1.34

19
C#CC[C@H](C=C)O/C=C/Br conformer 1, 0.00 kcal/mol
C 2.960 2.009 -1.012
C 2.341 0.976 -0.989
C 1.559 -0.256 -0.957
C 0.177 -0.043 -0.335
C 0.280 0.400 1.095
C -0.120 -0.319 2.140
O -0.488 -1.291 -0.485
C -1.843 -1.290 -0.474
C -2.642 -0.263 -0.185
Br -4.509 -0.479 -0.270
H 3.519 2.912 -1.038
H 2.083 -1.020 -0.382
H 1.425 -0.635 -1.970
H -0.355 0.713 -0.922
H 0.746 1.367 1.237
H -0.586 -1.286 2.013
H 0.009 0.050 3.146
H -2.237 -2.260 -0.739
H -2.319 0.715 0.128

19
C#CC[C@H](C=C)O/C=C/Br conformer 2, 0.41 kcal/mol
C -2.497 -1.322 1.867
C -1.523 -1.298 1.159
C -0.344 -1.208 0.303
C -0.134 0.224 -0.214
C -1.194 0.601 -1.200
C -0.964 1.022 -2.441
O 1.133 0.322 -0.847
C 2.220 0.454 -0.053
C 2.254 0.493 1.280
Br 3.901 0.718 2.162
H -3.354 -1.362 2.493
H -0.445 -1.873 -0.555
H 0.537 -1.522 0.862
H -0.170 0.920 0.630
H -2.207 0.493 -0.831
H 0.040 1.132 -2.820
H -1.786 1.263 -3.098
H 3.123 0.535 -0.640
H 1.410 0.408 1.942

19
C#CC[C@H](C=C)O/C=C/Br conformer 3, 0.53 kcal/mol
C 0.926 -1.098 -3.358
C 0.083 -0.837 -2.538
C -0.922 -0.535 -1.523
C -0.311 -0.327 -0.138
C -1.389 -0.249 0.904
C -1.704 0.847 1.588
O 0.460 0.862 -0.227
C 1.459 1.036 0.669
C 1.713 0.288 1.742
Br 3.186 0.697 2.841
H 1.667 -1.320 -4.085
H -1.645 -1.350 -1.470
H -1.470 0.369 -1.790
H 0.360 -1.164 0.079
H -1.939 -1.170 1.062
H -1.162 1.770 1.444
H -2.507 0.838 2.309
H 2.068 1.892 0.415
H 1.128 -0.551 2.076

19
C#CC[C@H](C=C)O/C=C/Br conformer 4, 0.74 kcal/mol
C -2.816 0.960 1.872
C -1.803 0.312 1.807
C -0.570 -0.467 1.728
C 0.135 -0.344 0.378
C 0.437 1.081 0.028
C 1.664 1.596 0.054
O -0.747 -0.942 -0.570
C -0.240 -1.279 -1.777
C 1.010 -1.107 -2.208
Br 1.490 -1.702 -3.930
H -3.714 1.524 1.929
H -0.791 -1.520 1.904
H 0.121 -0.135 2.504
H 1.062 -0.925 0.423
H -0.422 1.695 -0.212
H 1.843 2.639 -0.158
H 2.525 0.984 0.295
H -0.992 -1.743 -2.399
H 1.806 -0.627 -1.669

C#CC[C@H](C=C)O/C=C\Br

1: C2-C3-C4-C5 -62°; C3-C4-C5-C6 -112°; C3-C4-O7-C8 -161°; C4-O7-C8-C9 -168° | 0.00
2: C2-C3-C4-C5 -67°; C3-C4-C5-C6 118°; C3-C4-O7-C8 -171°; C4-O7-C8-C9 180° | 0.28
3: C2-C3-C4-C5 -65°; C3-C4-C5-C6 -122°; C3-C4-O7-C8 -78°; C4-O7-C8-C9 165° | 0.62
4: C2-C3-C4-C5 -175°; C3-C4-C5-C6 118°; C3-C4-O7-C8 -167°; C4-O7-C8-C9 -173° | 0.95
5: C2-C3-C4-C5 -173°; C3-C4-C5-C6 -120°; C3-C4-O7-C8 -96°; C4-O7-C8-C9 -177° | 1.07

19
C#CC[C@H](C=C)O/C=C\Br conformer 1, 0.00 kcal/mol
C -2.784 0.997 -2.495
C -2.281 0.349 -1.613
C -1.654 -0.407 -0.533
C -0.388 0.277 -0.016
C 0.663 0.402 -1.078
C 1.823 -0.251 -1.064
O 0.046 -0.520 1.080
C 0.897 0.094 1.929
C 1.582 -0.561 2.864
Br 1.478 -2.422 3.062
H -3.238 1.557 -3.274
H -1.387 -1.407 -0.877
H -2.351 -0.515 0.297
H -0.658 1.274 0.352
H 0.409 1.061 -1.899
H 2.088 -0.918 -0.256
H 2.531 -0.129 -1.870
H 0.997 1.169 1.834
H 2.227 -0.051 3.557

19
C#CC[C@H](C=C)O/C=C\Br conformer 2, 0.28 kcal/mol
C -1.418 0.997 3.275
C -0.693 0.345 2.567
C 0.189 -0.418 1.690
C 0.125 0.078 0.249
C -1.203 -0.172 -0.390
C -1.998 0.799 -0.832
O 1.161 -0.649 -0.426
C 1.420 -0.230 -1.683
C 2.354 -0.787 -2.450
Br 3.404 -2.228 -1.870
H -2.059 1.562 3.904
H -0.078 -1.475 1.712
H 1.220 -0.336 2.034
H 0.357 1.147 0.222
H -1.495 -1.213 -0.471
H -1.709 1.838 -0.747
H -2.959 0.584 -1.274
H 0.829 0.594 -2.062
H 2.552 -0.435 -3.447

19
C#CC[C@H](C=C)O/C=C\Br conformer 3, 0.62 kcal/mol
C -1.113 -1.395 3.201
C -1.125 -0.990 2.066
C -1.090 -0.501 0.691
C 0.321 -0.064 0.273
C 0.796 1.112 1.065
C 1.167 2.274 0.536
O 0.309 0.284 -1.105
C 0.322 -0.759 -1.960
C 0.034 -0.639 -3.253
Br -0.476 0.993 -4.020
H -1.120 -1.752 4.200
H -1.763 0.349 0.572
H -1.431 -1.288 0.016
H 1.007 -0.906 0.426
H 0.804 0.961 2.137
H 1.156 2.434 -0.532
H 1.490 3.086 1.171
H 0.616 -1.723 -1.558
H 0.096 -1.474 -3.928

19
C#CC[C@H](C=C)O/C=C\Br conformer 4, 0.95 kcal/mol
C 1.807 2.635 -1.564
C 1.707 1.471 -1.272
C 1.578 0.070 -0.881
C 0.468 -0.145 0.141
C 0.427 -1.557 0.632
C 0.626 -1.894 1.904
O -0.750 0.186 -0.532
C -1.825 0.317 0.273
C -3.060 0.489 -0.191
Br -3.450 0.533 -2.024
H 1.889 3.658 -1.834
H 2.516 -0.282 -0.452
H 1.363 -0.544 -1.757
H 0.611 0.539 0.983
H 0.215 -2.313 -0.117
H 0.828 -1.142 2.655
H 0.598 -2.924 2.227
H -1.649 0.288 1.342
H -3.900 0.616 0.468

O=C[C@H]1C[C@H]2CCC[C@H](F)[C@H]21

conformer: shape; energy above the lowest (kcal/mol)
1: O1-C2-C3-C4 -5°; 0.00
2: O1-C2-C3-C4 8°; 1.72
3: O1-C2-C3-C4 -138°; 2.03
4: O1-C2-C3-C4 -2°; 2.59
5: O1-C2-C3-C4 122°; 4.38

O=C[C@H]1C[C@H]2CCC[C@@H](F)[C@H]21

1: O1-C2-C3-C4 7°; 0.00
2: O1-C2-C3-C4 -165°; 0.03
3: O1-C2-C3-C4 -159°; 1.19
4: O1-C2-C3-C4 133°; 3.34

O=C[C@H]1C[C@@H]2CCC[C@H](F)[C@H]21

conformer: shape | energy above the lowest (kcal/mol)
1: O1-C2-C3-C4 -1°; C4 on C5 equatorial; F10 on C9 equatorial; C3 on C11 equatorial | 0.00
2: O1-C2-C3-C4 -4° | 3.91
3: O1-C2-C3-C4 -91° | 4.15